Effects of one substituent, calculated (gas phase, 298.15 K, ±2 kJ/mol):

Bond dissociation enthalpy:

substituent: molecule, product, bond dissociation enthalpy (kJ/mol)
ethynyl: C#CCC(O)CC=O, C#C[CH]C(O)CC=O + [H], 379
dimethylamino: CN(C)CC(O)CC=O, CN(C)[CH]C(O)CC=O + [H], 396
acetamido: CC(=O)NCC(O)CC=O, CC(=O)N[CH]C(O)CC=O + [H], 396
benzyl: O=CCC(O)CCc1ccccc1, O=CCC(O)[CH]Cc1ccccc1 + [H], 421
fluoro: O=CCC(O)CF, O=CCC(O)[CH]F + [H], 423
methylsulfonyl: CS(=O)(=O)CC(O)CC=O, CS(=O)(=O)[CH]C(O)CC=O + [H], 429
H: CC(O)CC=O, [CH2]C(O)CC=O + [H], 430

substituent: molecule, product, bond dissociation enthalpy (kJ/mol)
acetamido: CC(=O)Nc1cccc(C(=O)O)c1, CC(=O)Nc1c[c]cc(C(=O)O)c1 + [H], 473
H: O=C(O)c1ccccc1, O=C(O)c1c[c]ccc1 + [H], 473
carbamoyl: NC(=O)c1cccc(C(=O)O)c1, NC(=O)c1c[c]cc(C(=O)O)c1 + [H], 474
chloromethyl: O=C(O)c1cccc(CCl)c1, O=C(O)c1c[c]cc(CCl)c1 + [H], 474
acetoxy: CC(=O)Oc1cccc(C(=O)O)c1, CC(=O)Oc1c[c]cc(C(=O)O)c1 + [H], 474
ethynyl: C#Cc1cccc(C(=O)O)c1, C#Cc1c[c]cc(C(=O)O)c1 + [H], 474
chloro: O=C(O)c1cccc(Cl)c1, O=C(O)c1c[c]cc(Cl)c1 + [H], 474
methylsulfonyl: CS(=O)(=O)c1cccc(C(=O)O)c1, CS(=O)(=O)c1c[c]cc(C(=O)O)c1 + [H], 475

Exchange of chlorine for hydroxyl with O:

substituent: molecule, product, reaction enthalpy (kJ/mol)
nitro: O=[N+]([O-])CC(Cl)CF, O=[N+]([O-])CC(O)CF + Cl, 7
acetyl: CC(=O)CC(Cl)CF, CC(=O)CC(O)CF + Cl, 11
hydroxy: OCC(Cl)CF, OCC(O)CF + Cl, 14
H: CC(Cl)CF, CC(O)CF + Cl, 15
fluoromethyl: FCCC(Cl)CF, OC(CF)CCF + Cl, 16
benzyl: FCC(Cl)CCc1ccccc1, OC(CF)CCc1ccccc1 + Cl, 17
methyl: CCC(Cl)CF, CCC(O)CF + Cl, 17